Reaction enthalpies from bond strengths (calculated, isolated molecules, 298.15 K, bond dissociation enthalpies in kJ/mol, from a machine-learned potential, ±3 kJ/mol)

CC(C)(C)C=CC(O)c1ccc(C(F)(F)F)cc1 + hydrogen chloride (Cl) → CC(C)(Cl)C=CC(O)c1ccc(C(F)(F)F)cc1 + methane (C): ΔH 7.7 kJ/mol
  broken: C-C in CC(C)(C)C=CC(O)c1ccc(C(F)(F)F)cc1 306.8, Cl-H in hydrogen chloride (Cl) 431.1
  formed: C-Cl in CC(C)(Cl)C=CC(O)c1ccc(C(F)(F)F)cc1 292.2, C-H in methane (C) 438.0